Reaction enthalpies from bond strengths (computed, gas phase, 298.15 K, bond dissociation enthalpies in kcal/mol, from a machine-learned potential, ±0.4 kcal/mol):

CC(Br)CO + ClCl (chlorine) -> CC(Cl)Br + OCCl
Broken: C-C in CC(Br)CO 87.5, Cl-Cl in ClCl (chlorine) 57.8
Formed: C-Cl in CC(Cl)Br 80.2, C-Cl in OCCl 83.2
ΔH = 145.3 - 163.4 = -18.1 kcal/mol

CC(C#N)CO + BrBr (bromine) -> CC(Br)C#N + OCBr
Broken: C-C in CC(C#N)CO 78.9, Br-Br in BrBr (bromine) 46.0
Formed: C-Br in CC(Br)C#N 57.9, C-Br in OCBr 68.7
ΔH = 124.9 - 126.6 = -1.7 kcal/mol